## Geometry, computed (isolated molecules, Å, at the energy minimum)

### CC(C)(C)/N=C/C=C/C#N, C8H12N2

22
CC(C)(C)/N=C/C=C/C#N
C -1.3237 -1.6949 1.0786
H 2.4489 1.3261 1.2022
N 0.1665 0.0995 0.6987
H 2.4261 -0.3896 -0.6528
H -1.1305 -1.6094 2.1392
C 1.7309 0.2495 -1.1963
C 1.7261 1.9256 0.6508
H 1.1111 2.4626 1.3713
C -2.1679 -2.6189 0.5935
N -3.4302 -4.2941 2.1052
H -0.8304 -0.8571 -0.8680
H -2.3578 -2.6995 -0.4685
C -2.8595 -3.5389 1.4370
H 1.1331 -0.3757 -1.8592
H -0.7870 1.2661 -1.6286
H 2.3066 0.9398 -1.8122
C 0.8550 1.0299 -0.2192
H -0.8226 2.3924 -0.2658
H 2.2642 2.6496 0.0390
C -0.6275 -0.7633 0.2039
C -0.1701 1.8768 -0.9696
H 0.3386 2.6232 -1.5793

Rotational constants (GHz): 4.121, 0.455, 0.451

### CC(C)(C)/N=C\C=C\C#N, C8H12N2

22
CC(C)(C)/N=C\C=C\C#N
C -1.2221 -1.2865 0.0898
H -1.8688 -1.3143 -0.7867
H 1.5031 -0.7600 -0.3286
H 0.8835 -0.1131 1.5256
H -2.8217 0.0243 1.8727
H -0.0154 1.3035 2.0684
H 2.6055 0.9564 -2.6144
H -3.1663 0.5840 0.2267
H -0.2702 -1.7405 -0.1755
H -1.6779 -1.8975 0.8686
C -1.0823 0.1524 0.5873
C -0.1097 0.2625 1.7613
C -2.4546 0.6369 1.0492
C 1.5108 0.0363 -1.0549
H 0.5304 1.7295 -1.9392
H -0.4925 -0.3089 2.6067
H -2.3947 1.6727 1.3788
N -0.6978 1.0634 -0.5050
C 3.6855 -0.7170 -1.8178
N 4.5988 -1.4289 -1.7762
C 0.3905 0.9781 -1.1611
C 2.5661 0.1668 -1.8754

Rotational constants (GHz): 3.202, 0.568, 0.540

### CC(C)(C)/N=C/C=C/C(F)F, C8H13F2N

24
CC(C)(C)/N=C/C=C/C(F)F
H 1.8480 -2.5630 -1.0666
H 2.1883 -1.1875 2.3800
C -1.9847 2.1791 -0.7537
H 2.7106 -2.7461 0.4703
N 0.5680 -0.3318 -0.4916
C 0.0547 -2.2505 0.9649
C 1.7033 -0.4990 1.6882
H 2.4428 0.2245 1.3463
C -0.3902 0.4247 -0.1325
H -0.3763 -2.7702 0.1095
H -0.5464 1.3735 -2.0729
H -2.0945 3.0999 -2.7064
H -2.4235 2.1810 0.2367
H 3.0057 -1.3339 -0.5585
H 0.9249 0.0344 2.2334
F -2.4824 4.4041 -1.2525
C 2.2447 -2.0281 -0.2049
H -0.7473 -1.7424 1.5002
H -0.8209 0.4170 0.8741
C -0.9759 1.3663 -1.0783
C -2.5717 3.1321 -1.7284
C 1.1295 -1.2699 0.5019
H 0.4919 -2.9909 1.6345
F -3.8985 2.8767 -1.8937

Rotational constants (GHz): 3.013, 0.332, 0.325